**Calculated geometry and vibrations (gas phase, Å, at the energy minimum)**

**C1CC[C@]23CCNC[C@@H]2CC[C@H]3C1, C12H21N**

Harmonic vibrations (cm^-1): 115, 132, 200, 203, 256, 296, 330, 361, 370, 396, 446, 485, 496, 503, 527, 560, 600, 640, 681, 767, 809, 824, 844, 855, 880, 903, 925, 931, 944, 951, 969, 987, 1020, 1029, 1054, 1079, 1087, 1109, 1128, 1137, 1137, 1151, 1169, 1193, 1204, 1213, 1220, 1251, 1270, 1280, 1292, 1303, 1312, 1324, 1342, 1351, 1357, 1360, 1371, 1375, 1379, 1386, 1407, 1447, 1456, 1488, 1493, 1496, 1499, 1500, 1508, 1509, 1512, 1521, 1529, 2964, 2966, 3022, 3028, 3032, 3034, 3036, 3038, 3040, 3043, 3048, 3067, 3076, 3081, 3085, 3088, 3091, 3094, 3100, 3100, 3513
Zero-point energy: 837 kJ/mol
Entropy at 298.15 K (vibrations below 60 cm^-1 counted as 60): 412.5 J/(mol K)
Rotational constants (GHz): 1.195, 0.772, 0.581

34
C1CC[C@]23CCNC[C@@H]2CC[C@H]3C1 C12H21N
H -0.4710 0.0582 2.7942
H -2.3184 1.5190 0.6315
H -0.0470 1.7319 3.1278
H -1.8290 2.2491 -1.7205
C 2.0610 -0.3545 1.4950
H -0.8821 -3.2384 -0.5115
C -0.5705 -1.3362 0.4693
C 0.1325 0.8991 2.4472
H -1.6433 -1.2195 0.6428
C -0.3187 -2.3215 -0.6930
H -0.1382 2.5313 -1.2828
H 0.7323 -2.6133 -0.6719
H -0.7475 -0.0141 -3.3109
H -1.7611 0.0157 -0.9985
H 0.6618 1.9247 0.7421
H 0.8083 -0.2408 -2.5214
C 0.0372 0.0251 0.0893
H 3.1493 -0.2994 1.5234
H 1.9169 -0.9460 -0.5690
H -0.2274 -2.4839 -2.8429
H -1.4231 3.0349 0.8113
C -1.3629 2.0129 0.4380
C 1.5669 -0.1173 0.0474
H -0.1541 -1.7635 1.3811
C -0.7575 0.4223 -1.1791
N 1.5611 0.5469 2.5447
H 2.0843 1.4115 2.4889
C -0.2703 -0.3477 -2.3876
C -1.0199 1.9222 -1.0678
C -0.1665 1.2539 1.0050
H 2.0122 0.7933 -0.3620
H 1.8034 -1.3742 1.7833
C -0.6675 -1.8097 -2.1062
H -1.7512 -1.8721 -2.2371

**C1CC[C@]23CCNC[C@@H]2CC[C@@H]3C1, C12H21N**

Harmonic vibrations (cm^-1): 124, 132, 185, 191, 236, 295, 304, 346, 365, 374, 429, 455, 471, 486, 524, 574, 598, 626, 691, 792, 805, 822, 843, 867, 881, 895, 907, 933, 956, 981, 992, 1005, 1026, 1049, 1065, 1071, 1083, 1094, 1125, 1138, 1146, 1167, 1174, 1187, 1212, 1217, 1234, 1251, 1264, 1286, 1295, 1303, 1313, 1319, 1327, 1342, 1356, 1369, 1374, 1379, 1388, 1392, 1394, 1410, 1434, 1480, 1486, 1489, 1490, 1493, 1502, 1508, 1515, 1519, 1526, 2955, 2959, 3001, 3009, 3022, 3024, 3027, 3031, 3038, 3050, 3060, 3062, 3068, 3072, 3074, 3077, 3081, 3088, 3093, 3108, 3537
Zero-point energy: 836 kJ/mol
Entropy at 298.15 K (vibrations below 60 cm^-1 counted as 60): 415.6 J/(mol K)
Rotational constants (GHz): 1.310, 0.727, 0.586

34
C1CC[C@]23CCNC[C@@H]2CC[C@@H]3C1 C12H21N
H 1.3557 -0.2548 -2.5826
C -2.0111 0.2819 1.6071
H 0.4178 -3.2020 -0.1195
C -0.2478 0.0454 -0.1892
H -2.5763 2.5095 -0.8524
H -1.9739 -1.1431 0.0735
C -0.4130 -1.8030 1.3631
H -1.0410 -2.6407 1.6636
H 2.7602 1.7434 0.2927
C 0.8440 0.8048 0.5867
C 2.6702 -0.0528 -0.9053
C 2.0293 1.1875 -0.2968
H -1.2733 2.6312 0.3231
H -0.4290 1.5958 -1.7224
C -1.0626 0.9937 -1.0679
H 3.0803 -0.6714 -0.1027
H 1.7008 1.8555 -1.0978
C 1.6422 -0.8444 -1.7063
H -1.7226 0.3991 -1.7049
H 0.1105 -1.4601 2.2564
C -1.2340 -0.6796 0.7365
H -2.7209 -0.2525 2.2400
H 0.4298 1.6965 1.0561
H -0.3680 -1.5614 -1.5849
H 3.5090 0.2223 -1.5464
H 1.2166 0.1799 1.4024
C -1.9224 1.9212 -0.2083
N -2.7682 1.1538 0.7055
C 0.5883 -2.1891 0.2430
H 2.0820 -1.7700 -2.0853
H -3.3445 1.7880 1.2411
C 0.3867 -1.1618 -0.9001
H 1.6127 -2.1573 0.6135
H -1.3275 0.8345 2.2684

**C1CC[C@]23CCNC[C@H]2CC[C@H]3NC1, C12H22N2**

Harmonic vibrations (cm^-1): 64, 120, 151, 186, 201, 237, 265, 285, 337, 355, 374, 394, 420, 444, 483, 511, 546, 576, 618, 631, 678, 758, 796, 803, 817, 830, 873, 896, 912, 916, 934, 972, 984, 1006, 1022, 1029, 1055, 1063, 1080, 1092, 1101, 1121, 1131, 1134, 1168, 1182, 1195, 1209, 1221, 1250, 1254, 1263, 1272, 1287, 1293, 1309, 1314, 1334, 1340, 1349, 1358, 1370, 1379, 1384, 1386, 1395, 1405, 1406, 1429, 1480, 1484, 1486, 1488, 1495, 1496, 1502, 1506, 1511, 1514, 1519, 2934, 2943, 3010, 3013, 3015, 3016, 3018, 3025, 3030, 3052, 3053, 3061, 3061, 3065, 3067, 3075, 3077, 3081, 3099, 3116, 3529, 3539
Zero-point energy: 881 kJ/mol
Entropy at 298.15 K (vibrations below 60 cm^-1 counted as 60): 441.7 J/(mol K)
Rotational constants (GHz): 1.158, 0.586, 0.496

36
C1CC[C@]23CCNC[C@H]2CC[C@H]3NC1 C12H22N2
H 2.0937 -0.7002 -0.0617
H 0.9515 -3.0373 2.5309
H 1.9678 -0.1911 -2.1453
C -0.9086 -2.1561 1.9946
H 2.0052 0.7461 0.9004
C 1.3813 -1.0210 1.9189
H 0.7864 -2.7803 0.8056
H 0.7733 3.2218 -1.6814
H -1.3854 -3.1373 2.0140
H -1.0639 -1.7138 2.9834
H 0.9557 -0.4394 2.7413
C -1.4468 2.0155 -0.5519
H -1.7224 -1.8216 0.1500
N -1.6371 -1.3426 1.0369
H -1.6567 2.0223 -1.6200
H 0.3734 2.2377 0.5863
C 0.0449 1.7218 -0.3219
N 0.6386 1.3887 -2.6602
H 2.4072 -1.2489 2.2160
H -2.9286 1.2358 0.8878
C 1.4595 -0.1687 0.6523
C -0.0135 -0.5596 -1.3675
H -2.7632 0.2729 -0.5590
H -0.9285 0.4187 1.8209
H -1.7116 2.9966 -0.1589
C -2.2065 0.8806 0.1555
H 0.7575 -0.5607 -3.3772
C 0.9433 2.1657 -1.4657
H 1.9961 2.0533 -1.1617
C 0.1286 0.2066 -0.0393
H 1.1794 1.7339 -3.4408
H -1.0341 -0.4738 -1.7477
H 0.1880 -1.6209 -1.2034
C 0.5952 -2.3249 1.7821
C -1.1411 0.0044 0.8296
C 0.9212 -0.0242 -2.4428

**C1CC[C@]23CCNC[C@H]2CC[C@@H]3NC1, C12H22N2**

Harmonic vibrations (cm^-1): 42, 117, 136, 180, 219, 259, 266, 290, 331, 350, 384, 396, 416, 431, 500, 513, 535, 563, 632, 672, 763, 769, 790, 803, 821, 843, 889, 896, 911, 918, 943, 959, 966, 986, 1003, 1028, 1064, 1071, 1075, 1088, 1103, 1112, 1125, 1165, 1170, 1184, 1203, 1208, 1215, 1235, 1255, 1263, 1279, 1283, 1300, 1308, 1318, 1328, 1340, 1348, 1357, 1374, 1379, 1390, 1392, 1398, 1401, 1417, 1428, 1479, 1480, 1482, 1486, 1492, 1494, 1499, 1506, 1510, 1518, 1522, 2933, 2940, 2943, 2948, 3020, 3025, 3029, 3033, 3040, 3047, 3063, 3065, 3066, 3069, 3072, 3076, 3077, 3080, 3090, 3114, 3539, 3542
Zero-point energy: 882 kJ/mol
Entropy at 298.15 K (vibrations below 60 cm^-1 counted as 60): 441.6 J/(mol K)
Rotational constants (GHz): 1.197, 0.584, 0.472

36
C1CC[C@]23CCNC[C@H]2CC[C@@H]3NC1 C12H22N2
C -2.6677 -0.3831 -0.3789
H 1.7267 1.1811 -2.6957
C -1.4849 -0.5451 1.8816
H -1.2237 -3.1182 -1.6421
H 1.3128 1.5397 2.2907
H 0.8435 -1.8166 -1.1317
H 0.1628 0.1227 3.1633
C -1.2794 -2.0542 -1.4117
H 3.2072 0.9135 0.7709
H 1.7064 -0.6321 0.9466
C 0.8097 -0.0112 1.0947
H -0.3787 0.4066 -2.1588
H 2.1789 -0.0157 -1.5062
C 2.3239 2.0310 -0.8308
H -0.0449 -2.3028 0.3041
C -1.5245 0.1075 0.4976
H 1.7471 2.9518 -0.9453
H 3.3201 2.2212 -1.2377
N -2.5022 -1.8054 -0.6582
C -0.0033 -0.5252 2.3014
H 0.3354 -1.5186 2.5920
H -1.2678 -1.5119 -2.3689
C -0.0788 -1.6477 -0.5697
H -3.6187 -0.2395 0.1367
H -1.6087 1.1913 0.6139
C 1.6428 0.9293 -1.6371
H -2.1207 -0.0149 2.5899
C 2.4730 1.7256 0.6494
H -3.3007 -2.1480 -1.1737
C 0.1630 0.7630 -1.2811
H -0.2464 1.7493 -1.0507
H 2.8778 2.6054 1.1513
N 1.2111 1.3810 1.2985
C -0.1383 -0.1799 -0.1123
H -1.8544 -1.5667 1.8094
H -2.6982 0.2169 -1.3014

**C1CC[C@]23CCNC[C@@H]2CC[C@H]3NC1, C12H22N2**

Harmonic vibrations (cm^-1): 112, 134, 188, 193, 210, 254, 303, 320, 332, 356, 387, 425, 437, 466, 495, 520, 532, 564, 597, 637, 676, 769, 780, 788, 818, 849, 878, 891, 904, 923, 951, 962, 973, 976, 990, 1012, 1046, 1055, 1070, 1094, 1107, 1122, 1137, 1141, 1155, 1176, 1193, 1204, 1218, 1232, 1245, 1256, 1280, 1290, 1308, 1316, 1323, 1330, 1348, 1358, 1371, 1375, 1381, 1384, 1395, 1400, 1416, 1422, 1439, 1480, 1484, 1494, 1497, 1498, 1499, 1509, 1509, 1514, 1516, 1524, 2962, 2967, 3021, 3024, 3026, 3030, 3038, 3040, 3040, 3044, 3049, 3062, 3069, 3076, 3082, 3087, 3091, 3094, 3100, 3109, 3511, 3523
Zero-point energy: 884 kJ/mol
Entropy at 298.15 K (vibrations below 60 cm^-1 counted as 60): 430.7 J/(mol K)
Rotational constants (GHz): 1.044, 0.641, 0.510

36
C1CC[C@]23CCNC[C@@H]2CC[C@H]3NC1 C12H22N2
H -1.5474 0.1228 -1.2119
C -1.0416 -0.6979 -0.6886
C -0.0150 1.4605 -0.1079
C 0.2381 -0.0567 -0.0712
H 3.4272 -0.1693 -1.4921
C -2.5188 -0.2992 1.2041
H -1.3206 2.9579 0.6839
H 3.4707 -0.9692 0.6248
H -3.5524 -0.5914 1.3928
C -2.4993 1.1713 0.7607
H 2.5005 -0.2315 2.5246
C 1.3512 -0.5773 -1.0097
H -2.9360 1.2773 -0.2355
C 2.0928 0.1588 1.5919
C -1.1427 1.8919 0.8433
H 0.0394 -0.1642 2.1222
H -0.2676 1.7524 -1.1310
H -3.1739 1.6997 1.4392
H 2.5241 1.2521 -0.9974
H -2.0046 -0.3675 2.1653
C 0.6655 -0.8532 -2.3401
H 1.5788 -1.5841 -0.6331
H 0.3680 0.0629 -2.8565
H -0.7861 1.8040 1.8732
N -1.9403 -1.2932 0.2796
H 0.7745 -1.5658 1.3731
H -1.3455 -1.7567 -2.5733
H 1.9614 1.2317 1.7447
H -0.2699 -2.5866 -1.4388
N 3.1232 -0.0205 0.5614
H 1.2765 -1.4449 -3.0212
C 2.6474 0.1830 -0.8157
C 0.7121 -0.4770 1.3251
H 0.8727 2.0341 0.1583
C -0.5695 -1.6087 -1.8217
H -2.6930 -1.7453 -0.2223

**C1CC[C@]23CCNC[C@@H]2CC[C@@H]3NC1, C12H22N2**

Harmonic vibrations (cm^-1): 73, 130, 152, 184, 214, 260, 280, 307, 326, 342, 388, 399, 435, 448, 491, 516, 528, 543, 616, 633, 695, 745, 772, 797, 829, 842, 868, 875, 903, 922, 949, 958, 978, 983, 1005, 1023, 1039, 1050, 1078, 1090, 1111, 1126, 1133, 1148, 1159, 1175, 1190, 1206, 1228, 1240, 1250, 1256, 1292, 1298, 1303, 1310, 1319, 1334, 1338, 1349, 1353, 1370, 1377, 1390, 1391, 1396, 1407, 1414, 1421, 1476, 1480, 1484, 1489, 1492, 1492, 1504, 1506, 1510, 1516, 1520, 2931, 2955, 2991, 3017, 3023, 3035, 3038, 3040, 3047, 3052, 3057, 3064, 3069, 3080, 3083, 3088, 3092, 3094, 3097, 3110, 3502, 3543
Zero-point energy: 882 kJ/mol
Entropy at 298.15 K (vibrations below 60 cm^-1 counted as 60): 438.3 J/(mol K)
Rotational constants (GHz): 1.047, 0.652, 0.493

36
C1CC[C@]23CCNC[C@@H]2CC[C@@H]3NC1 C12H22N2
C 1.0789 2.3413 1.0858
H 2.4468 2.9883 -0.4405
H -0.7285 2.4658 2.0277
H -0.8676 -1.9664 -2.0201
H -0.8364 1.2228 -1.2213
H 2.1754 0.7472 -1.1987
C 1.5277 -2.0558 -0.6065
H -2.6634 1.3958 0.9166
C -2.4621 -0.6122 0.0413
H -3.3232 -1.2470 0.2472
C 1.2324 -0.9991 0.4665
C -0.6751 0.5912 1.2803
C -0.8489 -2.4117 -1.0237
C 0.0269 0.5583 -1.1564
H -0.0302 -0.1099 -2.0162
H 2.0850 -0.3266 0.5586
H 1.7185 -1.5618 -1.5622
H 0.7570 3.3845 -0.7213
N -0.3362 2.0072 1.2178
H -0.3398 0.1423 2.2281
C -1.1497 -1.3759 0.0441
H 1.2628 3.2610 1.6428
H -2.6289 -0.1331 -0.9241
H 1.3400 1.7617 -2.3360
H -1.1048 -1.9105 1.0048
H 1.1188 -1.4976 1.4346
N 0.4618 -3.0347 -0.8190
H -1.6031 -3.1996 -1.0193
C -2.2167 0.4301 1.1488
C -0.0751 -0.2699 0.1428
C 1.4285 2.5958 -0.3757
H 1.7293 1.5747 1.5243
C 1.3022 1.3925 -1.3088
H 2.4354 -2.6027 -0.3519
H -2.6432 0.0841 2.0906
H 0.4055 -3.6301 -0.0010